Reaction enthalpies from bond strengths (calculated, isolated molecules, 298.15 K, bond dissociation enthalpies in kJ/mol, machine-learned potential, ±3 kJ/mol)

C#CCC=C=Cc1ccc(OC)cc1 + C → C#CCC=C=Cc1ccc(C)cc1 + CO
Broken: C-O in C#CCC=C=Cc1ccc(OC)cc1 427, C-H in C 438
Formed: C-C in C#CCC=C=Cc1ccc(C)cc1 433, O-H in CO 438
ΔH = 865 - 871 = -6 kJ/mol